Computed conformers of C[Si](C)(C)[C@H]1COC(=O)[C@@H]1[C@@H]1CO1 (isolated molecules, atoms numbered as in the SMILES, hydrogens last, ±0.4 kJ/mol):

{"conformer": "1", "shape": "C1-Si2-C5-C6 -179°; C8-C10-C11-C12 26°", "relative_energy_kj_per_mol": 0.0}
{"conformer": "2", "shape": "C1-Si2-C5-C6 51°; C8-C10-C11-C12 15°", "relative_energy_kj_per_mol": 0.7}
{"conformer": "3", "shape": "C1-Si2-C5-C6 176°; C8-C10-C11-C12 -71°", "relative_energy_kj_per_mol": 1.9}
{"conformer": "4", "shape": "C1-Si2-C5-C6 -75°; C8-C10-C11-C12 151°", "relative_energy_kj_per_mol": 6.8}
{"conformer": "5", "shape": "C1-Si2-C5-C6 -56°; C8-C10-C11-C12 152°", "relative_energy_kj_per_mol": 11.7}